Conformers of CN(/C=C\N)CF (computed, gas phase, atoms numbered as in the SMILES, hydrogens last, ±0.4 kJ/mol)

conformer	shape	energy above the lowest (kJ/mol)
1	C1-N2-C3-C4 -80°; C3-C4-N5-H13 -24°; C1-N2-C6-F7 -65°	0.0
2	C1-N2-C3-C4 129°; C3-C4-N5-H13 -28°; C1-N2-C6-F7 -68°	1.3
3	C1-N2-C3-C4 70°; C3-C4-N5-H13 160°; C1-N2-C6-F7 -68°	5.4
4	C1-N2-C3-C4 -75°; C3-C4-N5-H13 -25°; C1-N2-C6-F7 129°	16.8

16
CN(/C=C\N)CF conformer 1, 0.0 kJ/mol
C -1.455 0.498 0.233
N -0.054 0.196 0.526
C 0.798 0.262 -0.618
C 0.840 -0.761 -1.479
N 0.066 -1.910 -1.348
C 0.445 0.861 1.660
F 0.487 2.262 1.495
H -2.050 0.331 1.130
H -1.805 -0.172 -0.550
H -1.595 1.530 -0.097
H 1.363 1.166 -0.798
H 1.443 -0.692 -2.372
H -0.223 -2.071 -0.394
H 0.474 -2.731 -1.760
H 1.468 0.550 1.858
H -0.201 0.682 2.516

16
CN(/C=C\N)CF conformer 2, 1.3 kJ/mol
C 0.267 1.519 1.319
N -0.152 0.846 0.102
C 0.888 0.282 -0.671
C 0.989 -0.960 -1.166
N 0.094 -2.026 -1.054
C -1.420 0.282 0.104
F -1.537 -0.850 0.985
H 0.584 0.817 2.095
H -0.557 2.118 1.702
H 1.101 2.181 1.090
H 1.679 0.980 -0.905
H 1.837 -1.152 -1.808
H -0.479 -2.011 -0.222
H 0.538 -2.919 -1.174
H -1.678 -0.090 -0.882
H -2.155 0.984 0.486

16
CN(/C=C\N)CF conformer 3, 5.4 kJ/mol
C 0.432 1.501 -0.715
N -0.004 0.130 -0.939
C 0.828 -0.884 -0.367
C 0.942 -1.114 0.949
N 0.286 -0.439 1.963
C -1.373 -0.088 -0.991
F -2.037 0.103 0.277
H 0.397 1.792 0.338
H -0.206 2.175 -1.285
H 1.456 1.609 -1.067
H 1.444 -1.449 -1.052
H 1.654 -1.861 1.274
H 0.241 -0.938 2.833
H -0.606 -0.052 1.696
H -1.592 -1.114 -1.266
H -1.861 0.630 -1.647

16
CN(/C=C\N)CF conformer 4, 16.8 kJ/mol
C -0.361 -1.436 -0.543
N -0.386 -0.266 0.328
C -0.252 0.983 -0.333
C 0.935 1.388 -0.799
N 2.099 0.630 -0.692
C -1.321 -0.300 1.386
F -0.712 0.008 2.601
H -1.255 -1.515 -1.170
H -0.273 -2.336 0.063
H 0.507 -1.374 -1.196
H -1.136 1.597 -0.465
H 1.013 2.312 -1.350
H 2.059 -0.013 0.087
H 2.940 1.181 -0.669
H -1.740 -1.299 1.485
H -2.117 0.440 1.266